Calculated binding of pairs of molecules (gas phase, best geometry found, against the relaxed molecules far apart, machine-learned potential, ±0.1 kcal/mol)

pair: binding energy (kcal/mol) | closest contact
NCC[SiH2]N with toluene, Cc1ccccc1: 2.8 | H···H 2.45 Å
benzene, c1ccccc1 with chlorobenzene, Clc1ccccc1: 3.8 | C···H 3.21 Å
C=C=C[SiH3] with ethanol, CCO: 4.5 | C···H 2.44 Å
ClCC1=CCC1 with uracil, O=c1cc[nH]c(=O)[nH]1: 6.3 | C···H 2.37 Å
Oc1cc[nH]n1 with phenol, Oc1ccccc1: 10.1 | N···H 1.87 Å
pyridinium, c1cc[nH+]cc1 with furan, c1ccoc1: 12.9 | H···C 2.20 Å

24
c1ccccc1 and Clc1ccccc1, binding energy 3.8 kcal/mol
C 1.7019 -0.1786 -0.9145
C 1.4341 -1.4292 -0.3686
C 0.4635 -2.2453 -0.9408
C -0.2390 -1.8102 -2.0598
C 0.0291 -0.5588 -2.6067
C 0.9993 0.2567 -2.0337
H 2.4525 0.4573 -0.4663
H 1.9723 -1.7651 0.5070
H 0.2512 -3.2135 -0.5095
H -0.9930 -2.4443 -2.5052
H -0.5153 -0.2216 -3.4778
H 1.2074 1.2292 -2.4576
Cl -0.7186 -1.8363 2.6285
C -0.7308 -0.2277 1.9834
C -1.4845 0.0431 0.8500
C -1.4814 1.3327 0.3333
C -0.7365 2.3349 0.9454
C 0.0141 2.0446 2.0791
C 0.0229 0.7576 2.6058
H -2.0477 -0.7467 0.3769
H -2.0584 1.5489 -0.5543
H -0.7408 3.3367 0.5409
H 0.5956 2.8185 2.5595
H 0.6021 0.5170 3.4849

19
C=C=C[SiH3] and CCO, binding energy 4.5 kcal/mol
C 1.7523 1.1980 0.9872
C 0.5723 1.0993 1.5471
C -0.6235 0.9960 2.0648
Si -2.1528 0.9594 1.0044
H 2.1991 2.1641 0.7992
H 2.3173 0.3124 0.7284
H -0.7058 0.9390 3.1462
H -1.7639 1.1861 -0.3967
H -2.8266 -0.3469 1.1383
H -3.0844 2.0106 1.4561
C -0.0253 -1.8077 -0.9552
C 0.9500 -1.0713 -1.8519
O 0.6170 0.2975 -2.0109
H 0.2219 -2.8685 -0.9089
H -1.0396 -1.7025 -1.3366
H 0.0028 -1.4108 0.0609
H 0.9352 -1.4947 -2.8545
H 1.9708 -1.1771 -1.4697
H 0.6833 0.7171 -1.1483